## Conformers of C=C(C(=O)OC)c1nn[nH]n1, computed (isolated molecules, atoms numbered as in the SMILES, hydrogens last, ±0.4 kJ/mol)

conformer	shape	relative energy (kJ/mol)
1	C1-C2-C3-O4 -20°; C2-C3-O5-C6 -179°; C1-C2-C7-N8 -25°	0.00
2	C1-C2-C3-O4 157°; C2-C3-O5-C6 176°; C1-C2-C7-N8 -25°	0.80
3	C1-C2-C3-O4 -21°; C2-C3-O5-C6 -180°; C1-C2-C7-N8 141°	1.70
4	C1-C2-C3-O4 154°; C2-C3-O5-C6 178°; C1-C2-C7-N8 141°	4.44